Electron affinities of radicals, computed (isolated molecules, 298.15 K, ±2 kJ/mol)

radical: anion; electron affinity (kJ/mol)
COc1nnccc1[O]: COc1nnccc1[O-]; 293.3